# Reaction enthalpies from bond strengths (calculated, gas phase, 298.15 K, bond dissociation enthalpies in kcal/mol, ±0.5 kcal/mol)

CC(C)C=CC=N[Si](C)(C)C + hydrogen sulfide (S) → C[Si](C)(C)N=CC=CS + propane (CCC); broken C-C in CC(C)C=CC=N[Si](C)(C)C 99.5, S-H in hydrogen sulfide (S) 90.9; formed C-S in C[Si](C)(C)N=CC=CS 90.3, C-H in propane (CCC) 98.4; ΔH 190.4 - 188.7 = 1.7 kcal/mol

CC(C)N=CC=CC(F)F + chloromethane (CCl) → CC=NC(C)C + FC(F)C=CCl; broken C-C in CC(C)N=CC=CC(F)F 104.9, C-Cl in chloromethane (CCl) 83.6; formed C-C in CC=NC(C)C 90.7, C-Cl in FC(F)C=CCl 94.4; ΔH 188.5 - 185.1 = 3.4 kcal/mol

CCC=CC=N + hydrogen bromide (Br) → bromoethane (CCBr) + C=CC=N; broken C-C in CCC=CC=N 101.6, Br-H in hydrogen bromide (Br) 87.2; formed C-Br in bromoethane (CCBr) 70.9, C-H in C=CC=N 111.7; ΔH 188.8 - 182.6 = 6.2 kcal/mol